# Reaction thermochemistry, computed (gas phase, 298.15 K, ±0.6 to 1.2 kcal/mol)

reaction	ΔH (kcal/mol)
CCS(=O)(=O)NCC1CC1 + chlorine, ClCl → CCS(=O)(=O)NCC1(Cl)CC1 + hydrogen chloride, Cl	-30.5
CCS(=O)(=O)NCC1CC1 + chlorine, ClCl → CCS(=O)(=O)NC(Cl)C1CC1 + hydrogen chloride, Cl	-32.1
CCS(=O)(=O)NCC1CC1 + methane, C → methylcyclopropane, CC1CC1 + CCS(=O)(=O)NC	5.5
CCS(=O)(=O)NCC1CC1 + hydrogen, [H][H] → CCS(=O)(=O)NCC(C)C	-37.6
O=C(c1ccncc1)C1CO1 + methane, C → methyloxirane, CC1CO1 + O=Cc1ccncc1	3.8
O=C(c1ccncc1)C1CO1 + methanol, CO → COC(O)(c1ccncc1)C1CO1	-14.3
O=C(c1ccncc1)C1CO1 + nitric acid, O[N+](=O)[O-] → O=C(c1ccncc1[N+](=O)[O-])C1CO1 + water, O	-25.8
O=C(c1ccncc1)C1CO1 + water, O → O=C(c1ccncc1)C(O)CO	-27.0
Cc1nc(P(C)C(CN)C(F)F)cc(NO)c1C(O)P(C)C + methane, C → methylamine, CN + Cc1nc(P(C)C(C)C(F)F)cc(NO)c1C(O)P(C)C	6.0
Cc1nc(P(C)C(CN)C(F)F)cc(NO)c1C(O)P(C)C → Cc1nc(P(C)C(CN)C(F)F)cc(NO)c1C(=O)P(C)C + hydrogen, [H][H]	16.3
Cc1nc(P(C)C(CN)C(F)F)cc(NO)c1C(O)P(C)C + chlorine, ClCl → Cc1nc(P(C)C(CN)C(F)F)c(Cl)c(NO)c1C(O)P(C)C + hydrogen chloride, Cl	-22.3
Cc1nc(P(C)C(CN)C(F)F)cc(NO)c1C(O)P(C)C + nitric acid, O[N+](=O)[O-] → Cc1nc(P(C)C(CN)C(F)F)c([N+](=O)[O-])c(NO)c1C(O)P(C)C + water, O	-20.7